## Computed binding of pairs of molecules (gas phase, best geometry found, against the relaxed molecules far apart, machine-learned potential, ±0.4 kJ/mol)

pair                                                      interaction energy (kJ/mol)  closest contact
C=C([SiH3])/C=C/Cl with tetrahydrofuran, C1CCOC1          -22                          H···H 2.49 Å
C#C/C=C/Br with bromomethane, CBr                         -11                          H···Br 2.92 Å
hydrogen chloride, Cl with dimethyl sulfone, CS(C)(=O)=O  -30                          H···O 1.86 Å
O=C[C@@H]1CS1 with aniline, Nc1ccccc1                     -31                          O···H 2.30 Å